Electron affinities of radicals, calculated (gas phase, 298.15 K, from a machine-learned potential, ±1.9 kJ/mol):

radical	anion	electron affinity (kJ/mol)
N[C](S)C(=O)NCS	N[C-](S)C(=O)NCS	142.0
NC(S)C(=O)NC[S]	NC(S)C(=O)NC[S-]	251.0
NC([S])C(=O)NCS	NC([S-])C(=O)NCS	277.9
NC(S)C(=O)[N]CS	NC(S)C(=O)[N-]CS	328.0